# Electron affinities of radicals (computed, isolated molecules, 298.15 K, from a machine-learned potential, ±1.9 kJ/mol)

radical	anion	electron affinity (kJ/mol)
CS(=O)C(=O)[CH]O	CS(=O)C(=O)[CH-]O	206
[CH2]S(=O)CC(=O)CCO	[CH2-]S(=O)CC(=O)CCO	221
[CH2]S(=O)C(=O)CO	[CH2-]S(=O)C(=O)CO	234
CS(=O)CC(=O)[CH]CO	CS(=O)CC(=O)[CH-]CO	263
CS(=O)CC(=O)CC[O]	CS(=O)CC(=O)CC[O-]	273
CS(=O)[CH]C(=O)CCO	CS(=O)[CH-]C(=O)CCO	292
CS(=O)C(=O)C[O]	CS(=O)C(=O)C[O-]	298
CS(=O)[CH]C(=O)Br	CS(=O)[CH-]C(=O)Br	333